Proton affinities (calculated, isolated molecules, 298.15 K, machine-learned potential, ±0.02 eV):

COc1ccc(CO)o1:

{"ion_formed": "C[OH+]c1ccc(CO)o1", "atom": "O", "proton_affinity_ev": 7.792}

COc1ccc(O)o1:

{"ion_formed": "C[OH+]c1ccc(O)o1", "atom": "O", "proton_affinity_ev": 7.830}
{"ion_formed": "COc1ccc([OH2+])o1", "atom": "O", "proton_affinity_ev": 7.469}

Cc1ccc(C#N)o1:

{"ion_formed": "Cc1ccc(C#[NH+])o1", "atom": "N", "proton_affinity_ev": 8.398}

Cc1ccc(C(=O)O)o1:

{"ion_formed": "Cc1ccc(C(O)=[OH+])o1", "atom": "O", "proton_affinity_ev": 8.843}